Isomers, calculated (isolated molecules, 298.15 K)

C13H17N7O2S (±1.4 kJ/mol):

isomer: enthalpy above the lowest of these (kJ/mol)
N#Cc1nnn(C(=O)CNC(=O)N[C@@]23CSCCCC[C@@H]2C3)n1: 0.0
N#Cc1nnn(C(=O)CNC(=O)N[C@@]23CSCCCC[C@H]2C3)n1: 20.9

C13H12F3N3O5 (±1.4 kJ/mol):

C#C[C@@]1(OC)c2nnn(C(C)=O)c2[C@@](O)(C(C)=O)[C@H]1OC(F)(F)F: 0.0
C#C[C@@]1(OC)c2nnn(C(C)=O)c2[C@](O)(C(C)=O)[C@@H]1OC(F)(F)F: 1.7
C#C[C@@]1(OC)c2nnn(C(C)=O)c2[C@@](O)(C(C)=O)[C@@H]1OC(F)(F)F: 3.0
C#C[C@@]1(OC)c2nnn(C(C)=O)c2[C@](O)(C(C)=O)[C@H]1OC(F)(F)F: 8.2

C12H18N2OSi (±1.1 kJ/mol):

C[Si](C)(C)[C@@H]1C(=O)N[C@H]1c1ccc(N)cc1: 0.0
C[Si](C)(C)[C@@H]1C(=O)N[C@@H]1c1ccc(N)cc1: 3.4

C5H7ClS (±1.4 kJ/mol):

C=CCCC(=S)Cl: 0.0
CSC#CCCCl: 65.3
CSCC#CCCl: 76.8

C3H6O4S (±0.8 kJ/mol):

C[S@@](=O)[C@@H]1COOO1: 0.0
C[S@@](=O)[C@H]1COOO1: 3.6

C7H7N3O4S (±1 kJ/mol):

CS(=O)(=O)c1ncc(/C(C=O)=N\O)cn1: 0.0
CS(=O)(=O)c1ncc(/C(C=O)=N/O)cn1: 10.7

C6H12N2O (±0.8 kJ/mol):

CC(=O)/C=N/CN(C)C: 0.0
CC(=O)/C=N\CN(C)C: 22.2

C7H10O5 (±2 kJ/mol):

COC(=O)C[C@@H](C(C)=O)C(=O)O: 0.0
COC(=O)CCC(=O)OC(C)=O: 2.0
CC(=O)OC[C@@H](C=O)OC(C)=O: 56.4
COC(=O)CC(=O)CC(=O)OC: 57.6
CC(=O)OCC(=O)/C=C(\O)CO: 86.6
COC(=O)CO/C=C/CC(=O)O: 114.3
C=C[C@@H](O)C(=O)OCC(=O)OC: 125.9
CO[C@@H](O)/C=C/C(=O)CC(=O)O: 131.0